Geometry, computed (isolated molecules, Å, at the energy minimum)

FC(F)(F)c1ccc(CCCS)cc1, C10H11F3S:

Rotational constants (GHz): 1.340, 0.258, 0.239

25
C10H11F3S
H 1.366 -2.856 -1.872
H 2.523 -1.176 -0.536
H -1.133 -2.918 -1.954
C -1.406 2.563 2.594
C 0.829 0.023 -0.046
H 0.066 0.398 3.248
H -1.198 -1.309 -1.256
S -0.547 -1.179 -3.499
F -1.498 3.822 2.153
C 0.149 1.136 -0.538
C -0.562 1.973 0.315
H 0.158 -2.133 -4.116
C 0.772 -2.198 -1.234
F -2.661 2.104 2.718
F -0.891 2.609 3.828
H -1.083 2.835 -0.076
C 1.559 -0.911 -0.971
H 1.754 -0.408 -1.918
C 0.084 0.598 2.187
C 0.788 -0.232 1.326
H 0.620 -2.725 -0.287
C -0.593 1.701 1.677
C -0.594 -1.978 -1.869
H 0.176 1.347 -1.599
H 1.320 -1.086 1.726

FC(F)CCCC1CC1, C7H12F2:

Rotational constants (GHz): 4.998, 0.533, 0.502

21
C7H12F2
H -2.544 -1.822 1.775
H 0.955 -1.240 -0.838
H -0.160 -2.351 1.152
C -1.672 -1.508 2.348
C 0.470 0.688 -1.632
H 0.004 2.849 -1.929
H 2.621 1.193 -1.772
H 0.374 -1.035 2.195
H -0.886 0.595 0.761
C 0.654 2.162 -1.410
C 0.654 -0.254 -0.473
H 0.950 2.477 -0.420
C 1.658 1.388 -2.221
H 1.475 0.110 0.151
F -1.480 -2.418 3.342
C -0.605 -0.385 0.373
F -1.984 -0.328 2.952
C -0.425 -1.361 1.527
H -0.310 0.409 -2.329
H -1.430 -0.720 -0.263
H 1.679 1.550 -3.288

FC(F)CCCCl, C4H7ClF2:

Rotational constants (GHz): 5.055, 0.827, 0.738

14
C4H7ClF2
C 0.514 0.494 -0.199
H 0.220 0.940 -1.148
C -1.891 0.056 0.443
C 1.876 -0.112 -0.375
H -0.574 -1.348 -0.482
C -0.512 -0.536 0.245
F 2.767 0.841 -0.754
H 1.911 -0.914 -1.113
H -2.592 -0.687 0.810
Cl -2.572 0.671 -1.093
F 2.323 -0.624 0.806
H -0.203 -0.975 1.196
H -1.870 0.899 1.128
H 0.602 1.296 0.537